## Isomers, computed (isolated molecules, 298.15 K)

### C11H17NSi (±0.01 eV)

isomer                       relative enthalpy (eV)
C[Si](C)(C)/C=C\c1ccc(N)cc1  0.144
C[Si](C)(C)/C=C/c1ccc(N)cc1  0.000

### C16H22N2O2S2 (±0.04 eV)

isomer                                                          relative enthalpy (eV)
C[C@@H]1C[C@H](N)[C@@H]2NCS[C@@H](C(=O)Oc3ccccc3)[C@]2(S)C1     0.404
CC[C@@H]1C[C@@H]2[C@H](CS[C@@H]2NC(C)=O)[C@@H](C(=O)c2ccsn2)C1  0.000

### C10H15N5OS (±0.012 eV)

isomer                                     relative enthalpy (eV)
O=C(N[C@@H]1CCC[C@H]2CCS[C@H]21)n1ncnn1    0.050
O=C(N[C@@H]1CCC[C@@H]2CCS[C@@H]21)n1ncnn1  0.000
O=C(N[C@@H]1CCC[C@@H]2CCS[C@H]21)n1ncnn1   0.016
O=C(N[C@@H]1CCC[C@H]2CCS[C@@H]21)n1ncnn1   0.017